# Conformers, computed (isolated molecules, atoms numbered as in the SMILES, hydrogens last, ±0.4 kJ/mol)

## O=NCCS

conformer,shape,relative energy (kJ/mol)
1,O1-N2-C3-C4 136°; N2-C3-C4-S5 -69°; C3-C4-S5-H10 66°,0.0
2,O1-N2-C3-C4 3°; N2-C3-C4-S5 -177°; C3-C4-S5-H10 -65°,0.3
3,O1-N2-C3-C4 122°; N2-C3-C4-S5 178°; C3-C4-S5-H10 -66°,2.7
4,O1-N2-C3-C4 0°; N2-C3-C4-S5 -180°; C3-C4-S5-H10 -179°,3.0
5,O1-N2-C3-C4 -123°; N2-C3-C4-S5 -174°; C3-C4-S5-H10 -180°,5.8

## c1noc(/N=N\c2ncon2)n1

conformer,shape,relative energy (kJ/mol)
1,O3-C4-N5-N6 131°; N5-N6-C7-N8 -39°,0.0
2,O3-C4-N5-N6 60°; N5-N6-C7-N8 28°,2.2

## C=C[C@H](C=O)C[C@@H](C=C)c1ccc(C)cc1

conformer,shape,relative energy (kJ/mol)
1,C1-C2-C3-C4 -109°; C2-C3-C4-O5 -124°; C2-C3-C6-C7 -65°; C3-C6-C7-C8 179°; C6-C7-C8-C9 -116°,0.0
2,C1-C2-C3-C4 -125°; C2-C3-C4-O5 -8°; C2-C3-C6-C7 -67°; C3-C6-C7-C8 177°; C6-C7-C8-C9 -114°,3.0
3,C1-C2-C3-C4 -109°; C2-C3-C4-O5 -111°; C2-C3-C6-C7 -174°; C3-C6-C7-C8 59°; C6-C7-C8-C9 -117°,3.8
4,C1-C2-C3-C4 -114°; C2-C3-C4-O5 128°; C2-C3-C6-C7 -63°; C3-C6-C7-C8 176°; C6-C7-C8-C9 3°,4.2
5,C1-C2-C3-C4 33°; C2-C3-C4-O5 -126°; C2-C3-C6-C7 -58°; C3-C6-C7-C8 -179°; C6-C7-C8-C9 -114°,5.7

## CSCC(C)(C)c1cc[nH]c1

conformer,shape,relative energy (kJ/mol)
1,C1-S2-C3-C4 88°; S2-C3-C4-C5 179°; C3-C4-C7-C8 -71°,0.0
2,C1-S2-C3-C4 -96°; S2-C3-C4-C5 57°; C3-C4-C7-C8 -66°,5.3
3,C1-S2-C3-C4 -177°; S2-C3-C4-C5 62°; C3-C4-C7-C8 65°,6.4
4,C1-S2-C3-C4 -174°; S2-C3-C4-C5 -177°; C3-C4-C7-C8 -61°,6.7
5,C1-S2-C3-C4 -99°; S2-C3-C4-C5 178°; C3-C4-C7-C8 -60°,7.2

## O=[N+]([O-])c1cnccc1OC(F)(F)F

conformer,shape,relative energy (kJ/mol)
1,O1-N2-C4-C5 -40°; C8-C9-O10-C11 -5°; C9-O10-C11-F12 -178°,0.0
2,O1-N2-C4-C5 -36°; C8-C9-O10-C11 -68°; C9-O10-C11-F12 -48°,1.6
3,O1-N2-C4-C5 -36°; C8-C9-O10-C11 93°; C9-O10-C11-F12 176°,2.3

## CC(=O)OCO/C=C\Cl

conformer,shape,relative energy (kJ/mol)
1,C1-C2-O4-C5 -179°; C2-O4-C5-O6 96°; O4-C5-O6-C7 -84°; C5-O6-C7-C8 174°,0.0
2,C1-C2-O4-C5 -178°; C2-O4-C5-O6 94°; O4-C5-O6-C7 -86°; C5-O6-C7-C8 171°,0.0
3,C1-C2-O4-C5 175°; C2-O4-C5-O6 -85°; O4-C5-O6-C7 -69°; C5-O6-C7-C8 172°,3.3
4,C1-C2-O4-C5 180°; C2-O4-C5-O6 -180°; O4-C5-O6-C7 -73°; C5-O6-C7-C8 173°,6.7